Calculated binding of pairs of molecules (isolated molecules, best geometry found, against the relaxed molecules far apart, from a machine-learned potential, ±0.1 kcal/mol)

| pair | energy gained on contact (kcal/mol) | closest contact |
| --- | --- | --- |
| N[C@@](O)(Br)CCl with toluene, Cc1ccccc1 | 6.8 | H···C 2.37 Å |